Enthalpies of homolysis (calculated, gas phase, 298.15 K, machine-learned potential, ±0.5 kcal/mol)

**CCCCCCC(C)=O**

{"bond": "C-C", "radicals_formed": "[CH2]CCCCC + acetyl radical (C[C]=O)", "enthalpy_of_homolysis_kcal_per_mol": 83.7}
{"bond": "C-C", "radicals_formed": "[CH2]CCCC + [CH2]C(C)=O", "enthalpy_of_homolysis_kcal_per_mol": 83.9}
{"bond": "C-C", "radicals_formed": "CCCCCC[C]=O + methyl radical ([CH3])", "enthalpy_of_homolysis_kcal_per_mol": 84.4}
{"bond": "C-C", "radicals_formed": "ethyl radical ([CH2]C) + [CH2]CCCC(C)=O", "enthalpy_of_homolysis_kcal_per_mol": 88.3}
{"bond": "C-C", "radicals_formed": "[CH2]CC + [CH2]CCC(C)=O", "enthalpy_of_homolysis_kcal_per_mol": 88.9}
{"bond": "C-C", "radicals_formed": "[CH2]CCC + [CH2]CC(C)=O", "enthalpy_of_homolysis_kcal_per_mol": 88.9}
{"bond": "C-C", "radicals_formed": "methyl radical ([CH3]) + [CH2]CCCCC(C)=O", "enthalpy_of_homolysis_kcal_per_mol": 89.4}
{"bond": "C-H", "radicals_formed": "CCCCC[CH]C(C)=O + hydrogen atom ([H])", "enthalpy_of_homolysis_kcal_per_mol": 91.8}
{"bond": "C-H", "radicals_formed": "[CH2]C(=O)CCCCCC + hydrogen atom ([H])", "enthalpy_of_homolysis_kcal_per_mol": 96.5}
{"bond": "C-H", "radicals_formed": "C[CH]CCCCC(C)=O + hydrogen atom ([H])", "enthalpy_of_homolysis_kcal_per_mol": 98.5}
{"bond": "C-H", "radicals_formed": "CCC[CH]CCC(C)=O + hydrogen atom ([H])", "enthalpy_of_homolysis_kcal_per_mol": 99.0}
{"bond": "C-H", "radicals_formed": "CC[CH]CCCC(C)=O + hydrogen atom ([H])", "enthalpy_of_homolysis_kcal_per_mol": 99.2}
{"bond": "C-H", "radicals_formed": "CCCC[CH]CC(C)=O + hydrogen atom ([H])", "enthalpy_of_homolysis_kcal_per_mol": 99.4}
{"bond": "C-H", "radicals_formed": "[CH2]CCCCCC(C)=O + hydrogen atom ([H])", "enthalpy_of_homolysis_kcal_per_mol": 101.4}

**C=Cc1cccc2c1NCCCC2OC(F)(F)F**

{"bond": "C-O", "radicals_formed": "C=Cc1cccc2c1NCCC[CH]2 + [O]C(F)(F)F", "enthalpy_of_homolysis_kcal_per_mol": 88.2}
{"bond": "C-H", "radicals_formed": "C=Cc1cccc2c1NCCC[C]2OC(F)(F)F + hydrogen atom ([H])", "enthalpy_of_homolysis_kcal_per_mol": 88.5}
{"bond": "C-H", "radicals_formed": "C=Cc1cccc2c1N[CH]CCC2OC(F)(F)F + hydrogen atom ([H])", "enthalpy_of_homolysis_kcal_per_mol": 90.5}
{"bond": "N-H", "radicals_formed": "C=Cc1cccc2c1[N]CCCC2OC(F)(F)F + hydrogen atom ([H])", "enthalpy_of_homolysis_kcal_per_mol": 91.1}
{"bond": "C-H", "radicals_formed": "C=Cc1cccc2c1NCC[CH]C2OC(F)(F)F + hydrogen atom ([H])", "enthalpy_of_homolysis_kcal_per_mol": 99.8}
{"bond": "C-H", "radicals_formed": "C=Cc1cccc2c1NC[CH]CC2OC(F)(F)F + hydrogen atom ([H])", "enthalpy_of_homolysis_kcal_per_mol": 100.3}
{"bond": "C-H", "radicals_formed": "C=[C]c1cccc2c1NCCCC2OC(F)(F)F + hydrogen atom ([H])", "enthalpy_of_homolysis_kcal_per_mol": 100.8}
{"bond": "C-O", "radicals_formed": "C=Cc1cccc2c1NCCCC2[O] + F[C](F)F", "enthalpy_of_homolysis_kcal_per_mol": 105.0}
{"bond": "C-H", "radicals_formed": "[CH]=Cc1cccc2c1NCCCC2OC(F)(F)F + hydrogen atom ([H])", "enthalpy_of_homolysis_kcal_per_mol": 108.7}
{"bond": "C-H", "radicals_formed": "C=Cc1[c]ccc2c1NCCCC2OC(F)(F)F + hydrogen atom ([H])", "enthalpy_of_homolysis_kcal_per_mol": 112.6}
{"bond": "C-H", "radicals_formed": "C=Cc1c[c]cc2c1NCCCC2OC(F)(F)F + hydrogen atom ([H])", "enthalpy_of_homolysis_kcal_per_mol": 113.2}
{"bond": "C-H", "radicals_formed": "C=Cc1cc[c]c2c1NCCCC2OC(F)(F)F + hydrogen atom ([H])", "enthalpy_of_homolysis_kcal_per_mol": 113.5}
{"bond": "C-C", "radicals_formed": "vinyl radical ([CH]=C) + FC(F)(F)OC1CCCNc2[c]cccc21", "enthalpy_of_homolysis_kcal_per_mol": 115.2}
{"bond": "C-F", "radicals_formed": "C=Cc1cccc2c1NCCCC2O[C](F)F + fluorine atom ([F])", "enthalpy_of_homolysis_kcal_per_mol": 127.8}

**CCN=CCC=O**

{"bond": "C-C", "radicals_formed": "[CH2]C=NCC + formyl radical ([CH]=O)", "enthalpy_of_homolysis_kcal_per_mol": 71.7}
{"bond": "C-N", "radicals_formed": "ethyl radical ([CH2]C) + [N]=CCC=O", "enthalpy_of_homolysis_kcal_per_mol": 75.8}
{"bond": "C-C", "radicals_formed": "methyl radical ([CH3]) + [CH2]N=CCC=O", "enthalpy_of_homolysis_kcal_per_mol": 78.8}
{"bond": "C-C", "radicals_formed": "[CH]=NCC + [CH2]C=O", "enthalpy_of_homolysis_kcal_per_mol": 82.2}
{"bond": "C-H", "radicals_formed": "CCN=C[CH]C=O + hydrogen atom ([H])", "enthalpy_of_homolysis_kcal_per_mol": 84.1}
{"bond": "C-H", "radicals_formed": "C[CH]N=CCC=O + hydrogen atom ([H])", "enthalpy_of_homolysis_kcal_per_mol": 85.6}
{"bond": "C-H", "radicals_formed": "CCN=CC[C]=O + hydrogen atom ([H])", "enthalpy_of_homolysis_kcal_per_mol": 89.3}
{"bond": "C-H", "radicals_formed": "CCN=[C]CC=O + hydrogen atom ([H])", "enthalpy_of_homolysis_kcal_per_mol": 96.7}
{"bond": "C-H", "radicals_formed": "[CH2]CN=CCC=O + hydrogen atom ([H])", "enthalpy_of_homolysis_kcal_per_mol": 102.3}